Geometry and vibrations (computed, gas phase, Å, at the energy minimum)

Cc1ccc(N(C)C)cc1N, C9H14N2

25
C9H14N2
H 0.6892 -2.1984 -3.2960
C 0.9180 0.1820 -0.2442
H -2.1135 -1.4793 -2.2266
H -1.1379 2.1771 3.3126
H 0.6241 -0.4392 -3.0705
H 1.8263 -1.4189 -2.2130
H -2.1319 -1.2060 0.2765
C -0.1793 1.2003 1.6678
N 1.9907 1.9902 0.9402
C -1.2652 -0.5783 0.4027
C -1.2495 0.3456 1.4395
N -0.1263 -1.6351 -1.4785
H 1.7821 0.1532 -0.8920
H -1.8336 -2.7657 -1.0405
H -2.1117 0.4086 2.0917
C -0.1626 -0.6841 -0.4578
H 2.1496 2.3024 1.8837
C -0.1895 2.2059 2.7807
H -0.0437 3.2197 2.4026
H 0.6006 2.0135 3.5120
C 0.9163 1.1033 0.8004
C -1.3893 -2.2237 -1.8723
H 2.8448 1.6649 0.5187
H -1.2058 -2.9391 -2.6696
C 0.7979 -1.3991 -2.5679

Harmonic vibrations (cm^-1): 52, 98, 176, 181, 185, 201, 245, 262, 295, 311, 349, 389, 395, 457, 504, 541, 569, 612, 670, 705, 721, 774, 794, 838, 918, 944, 994, 1015, 1061, 1084, 1106, 1132, 1156, 1181, 1183, 1244, 1269, 1293, 1333, 1351, 1382, 1416, 1447, 1472, 1487, 1494, 1496, 1504, 1510, 1519, 1536, 1566, 1624, 1661, 1677, 2977, 2983, 3013, 3070, 3088, 3092, 3123, 3131, 3140, 3168, 3199, 3230, 3564, 3666
Zero-point energy: 573 kJ/mol
Entropy at 298.15 K (vibrations below 60 cm^-1 counted as 60): 431.9 J/(mol K)
Rotational constants (GHz): 2.303, 0.713, 0.552

Cc1ccc(S)c(C(F)(F)F)c1, C8H7F3S

19
C8H7F3S
S 0.6036 -0.6686 3.1793
H -1.5068 -0.0630 -1.2766
C -1.9807 -0.8367 1.2172
C 1.6525 0.2072 0.8826
H 0.3925 2.0013 -2.7814
F -1.8987 -2.0990 1.6769
H -0.1662 0.4069 -3.2752
F -2.4049 -0.0846 2.2408
C -0.6700 -0.3520 0.6652
H 2.5486 0.2632 1.4858
C 1.6889 0.5921 -0.4478
C 0.4765 -0.2696 1.4656
C 0.5876 0.9321 -2.6924
C -0.6133 0.0218 -0.6757
C 0.5562 0.5021 -1.2539
H -0.4950 -1.4151 3.2933
H 1.5616 0.7357 -3.1370
H 2.6180 0.9542 -0.8678
F -2.9503 -0.8281 0.3010

Harmonic vibrations (cm^-1): 18, 59, 100, 104, 144, 176, 231, 282, 313, 346, 353, 400, 450, 458, 528, 574, 622, 665, 676, 745, 754, 836, 892, 914, 963, 981, 1020, 1062, 1069, 1138, 1159, 1169, 1209, 1240, 1288, 1314, 1354, 1420, 1446, 1497, 1503, 1524, 1614, 1660, 2753, 3042, 3109, 3132, 3177, 3193, 3209
Zero-point energy: 346 kJ/mol
Entropy at 298.15 K (vibrations below 60 cm^-1 counted as 60): 449.0 J/(mol K)
Rotational constants (GHz): 1.096, 0.701, 0.463

Fc1ccc(Cc2ccccc2)c(Cl)c1, C13H10ClF

25
C13H10ClF
C -3.3781 -1.0317 -1.2419
C 3.0809 -0.6013 1.9708
C -1.1480 -0.4030 -1.9025
H 0.6784 1.4942 -1.5507
C 0.1919 1.2805 -0.5969
C 1.9008 -1.2660 1.7048
C 1.1937 0.6014 0.3107
H 1.7200 -2.2379 2.1383
H -4.1411 -0.0369 0.5011
H 4.2885 1.1449 1.6653
H -2.3502 -1.8413 -2.9439
F 3.9932 -1.1762 2.7688
C -3.3034 -0.1443 -0.1737
C 2.4049 1.2268 0.6191
H -2.0980 1.3008 0.8581
Cl 2.7515 2.7930 -0.0369
H -0.0615 2.2520 -0.1679
C 0.9690 -0.6540 0.8735
H -0.3079 -0.5045 -2.5778
C 3.3588 0.6451 1.4422
C -2.1526 0.6100 0.0262
C -1.0626 0.4888 -0.8347
C -2.2975 -1.1582 -2.1078
H -4.2729 -1.6162 -1.4011
H 0.0423 -1.1657 0.6568

Harmonic vibrations (cm^-1): 25, 34, 62, 120, 168, 186, 223, 297, 323, 338, 410, 412, 454, 457, 481, 524, 585, 622, 629, 700, 700, 712, 736, 803, 825, 846, 861, 879, 924, 933, 935, 976, 989, 1006, 1020, 1050, 1062, 1100, 1146, 1172, 1191, 1199, 1211, 1237, 1259, 1293, 1297, 1335, 1359, 1363, 1432, 1480, 1489, 1528, 1535, 1630, 1634, 1652, 1656, 3040, 3078, 3171, 3172, 3187, 3196, 3198, 3208, 3220, 3226
Zero-point energy: 504 kJ/mol
Entropy at 298.15 K (vibrations below 60 cm^-1 counted as 60): 466.3 J/(mol K)
Rotational constants (GHz): 0.919, 0.299, 0.245

NC(=O)c1cc(CO)ccc1C(F)(F)F, C9H8F3NO2

23
C9H8F3NO2
C -1.7040 -0.1169 -0.0552
C 1.4988 1.5003 1.0551
H -3.4954 -0.5453 1.0273
H -2.0035 -1.7931 -1.3548
C 0.0798 -1.3434 -1.1108
C 1.0264 -0.5227 -0.5016
F 2.6408 -1.5385 -1.8837
O -3.9952 -0.2458 -0.8882
F 3.1051 -1.3988 0.2080
H 3.1289 1.6341 2.2415
H 2.7357 0.0145 1.7853
H -3.8016 0.3590 -1.6075
C -1.2742 -1.1526 -0.8803
H -3.3377 1.1331 0.5231
H -1.0655 1.5459 1.1494
N 2.4887 0.9845 1.8218
C 0.6093 0.5118 0.3439
C 2.4778 -0.7662 -0.8100
O 1.2596 2.6910 0.9988
F 3.1480 0.3660 -1.0301
H 0.4075 -2.1272 -1.7764
C -0.7565 0.7109 0.5342
C -3.1727 0.0992 0.2102

Harmonic vibrations (cm^-1): 34, 53, 77, 83, 132, 151, 171, 207, 254, 291, 310, 331, 337, 352, 399, 428, 468, 512, 541, 586, 601, 608, 625, 658, 730, 753, 771, 800, 858, 908, 925, 989, 1002, 1058, 1089, 1112, 1134, 1159, 1168, 1213, 1218, 1240, 1299, 1325, 1342, 1375, 1392, 1414, 1461, 1507, 1541, 1622, 1639, 1662, 1756, 3033, 3092, 3187, 3204, 3222, 3605, 3744, 3836
Zero-point energy: 434 kJ/mol
Entropy at 298.15 K (vibrations below 60 cm^-1 counted as 60): 491.1 J/(mol K)
Rotational constants (GHz): 0.931, 0.414, 0.313

NC(=O)c1ccc(Br)cc1C(N)=O, C8H7BrN2O2

20
C8H7BrN2O2
H -0.4570 2.1931 -3.0033
H -3.4402 -1.2069 -0.4037
C 1.6896 0.8740 0.6070
C 1.2634 -1.1338 1.8219
H -0.6185 0.5107 -2.5438
C 0.5645 0.6681 -0.1938
Br 1.7313 -2.3671 3.1686
H 2.2677 1.7696 0.4340
O -1.4856 -1.0219 -1.9206
C 2.0586 -0.0195 1.6003
N -2.5749 -0.9776 0.0510
O 0.7017 2.9027 -0.9474
H 2.9423 0.1497 2.1967
C -0.2300 -0.4626 0.0502
N -0.3036 1.4488 -2.3479
C -1.4726 -0.8218 -0.7162
C 0.1207 -1.3520 1.0701
H -2.5794 -0.7028 1.0145
C 0.3121 1.7727 -1.1958
H -0.4902 -2.2234 1.2583

Harmonic vibrations (cm^-1): 49, 53, 73, 121, 135, 215, 238, 271, 300, 314, 342, 370, 427, 457, 470, 508, 585, 604, 630, 650, 671, 723, 743, 776, 812, 846, 866, 911, 999, 1090, 1108, 1118, 1141, 1162, 1173, 1281, 1301, 1378, 1392, 1428, 1516, 1599, 1627, 1632, 1643, 1738, 1745, 3202, 3208, 3221, 3514, 3601, 3699, 3742
Zero-point energy: 379 kJ/mol
Entropy at 298.15 K (vibrations below 60 cm^-1 counted as 60): 466.2 J/(mol K)
Rotational constants (GHz): 1.070, 0.317, 0.255

NC(=O)c1ccc(Cc2ccccc2)cc1O, C14H13NO2

30
C14H13NO2
C 0.3556 1.1129 1.6428
C -0.5279 3.5929 -1.0974
O -2.4931 -2.7988 1.2830
H -0.1902 -5.5530 -1.8360
C 0.8373 -0.7281 -0.0123
H -2.5775 -3.6187 0.7467
C -0.8854 -4.0349 -0.7165
H 1.6849 -0.1558 -0.3637
H 0.9490 -4.2807 -1.6228
C -1.3965 -2.1727 0.8403
H -1.5475 2.0140 -0.0640
C 1.6566 2.9424 0.4839
C -1.0834 -0.9356 1.4174
H 0.7380 5.0965 -1.9675
C 0.0224 -0.2145 1.0081
H 2.5102 2.6904 1.1003
H -1.7368 -0.5612 2.1938
H -0.4101 1.3549 2.3814
C 1.7558 3.9717 -0.4493
C 0.4694 2.2321 0.6367
H 2.6851 4.5137 -0.5550
C -0.5637 -2.7064 -0.1582
H 1.1755 -2.3145 -1.3748
H 1.3003 1.0238 2.1828
H -1.3819 3.8413 -1.7119
C 0.6636 4.2992 -1.2417
C -0.6225 2.5674 -0.1665
C 0.5437 -1.9512 -0.5754
O -1.9358 -4.6205 -0.4396
N 0.0046 -4.6063 -1.5648

Harmonic vibrations (cm^-1): 14, 17, 41, 66, 104, 180, 219, 236, 269, 277, 315, 339, 380, 410, 430, 441, 480, 514, 551, 559, 584, 600, 629, 666, 710, 712, 731, 751, 775, 791, 816, 842, 852, 859, 894, 923, 946, 960, 986, 988, 1005, 1019, 1050, 1091, 1100, 1119, 1172, 1181, 1193, 1195, 1200, 1229, 1269, 1290, 1316, 1341, 1351, 1367, 1413, 1444, 1478, 1483, 1491, 1533, 1545, 1619, 1630, 1634, 1653, 1672, 1719, 3039, 3084, 3170, 3171, 3177, 3186, 3190, 3196, 3196, 3207, 3377, 3612, 3748
Zero-point energy: 634 kJ/mol
Entropy at 298.15 K (vibrations below 60 cm^-1 counted as 60): 501.3 J/(mol K)
Rotational constants (GHz): 1.176, 0.212, 0.201